Reaction energies, computed (isolated molecules, 298.15 K, ±3 kJ/mol)

reaction: type, heat of reaction (kJ/mol), Gibbs energy of reaction (kJ/mol), log10 K
- ClC1NCCC2CC2S1 + Cl = C1CC2CC2SCN1 + ClCl: reverse of the chlorination of a saturated carbon, 137.5, 134.9, -23.6
- O=S1CNCCC2CC21 + O = C1CC2CC2SCN1 + OO: reverse of the oxidation of the sulfur atom with hydrogen peroxide, 208.9, 202.3, -35.4
- CC1CCNCSC1 = C1CC2CC2SCN1 + [H][H]: reverse of the opening of the three-membered ring with hydrogen, 148.4, 116.1, -20.3
- C1CCNCSCC1 = C1CC2CC2SCN1 + [H][H]: reverse of the opening of the three-membered ring with hydrogen, 130.3, 96.4, -16.9
- ClC1CC2CC2SCN1 + Cl = C1CC2CC2SCN1 + ClCl: reverse of the chlorination of a saturated carbon, 151.9, 149.3, -26.2
- CC(F)(F)F + CO[N+](=O)[O-] = O=[N+]([O-])OCC(F)(F)F + C: reverse of the exchange of groups with methane, 16.2, 21.4, -3.8
- O=[N+]([O-])OC(Cl)C(F)(F)F + Cl = O=[N+]([O-])OCC(F)(F)F + ClCl: reverse of the chlorination of a saturated carbon, 103.0, 100.5, -17.6
- CCO[N+](=O)[O-] + FC(F)F = O=[N+]([O-])OCC(F)(F)F + C: reverse of the exchange of groups with methane, -5.7, 1.0, -0.2
- OCC(F)(F)F + O[N+](=O)[O-] = O=[N+]([O-])OCC(F)(F)F + O: reverse of the hydrolysis of the nitrate, -4.0, 1.2, -0.2
- CC(=O)OC(O)CO = CC(=O)OC1CO1 + O: reverse of the opening of the epoxide with water, 120.8, 74.4, -13.0
- CC(=O)O + OC1CO1 = CC(=O)OC1CO1 + O: reverse of the hydrolysis of the C(=O)-O bond, -0.3, 4.4, -0.8
- CC + O=COC1CO1 = CC(=O)OC1CO1 + C: reverse of the exchange of groups with methane, -43.7, -42.9, 7.5
- CC(=O)OC1OC1Cl + Cl = CC(=O)OC1CO1 + ClCl: reverse of the chlorination of a saturated carbon, 123.5, 121.5, -21.3
- CC(=O)OC1(Cl)CO1 + Cl = CC(=O)OC1CO1 + ClCl: reverse of the chlorination of a saturated carbon, 116.1, 112.6, -19.7
- O=CC=NCCl + [H][H] = OCC=NCCl: reverse of the loss of hydrogen from the alcohol, -88.6, -51.9, 9.1
- OC(Cl)C=NCCl + Cl = OCC=NCCl + ClCl: reverse of the chlorination of a saturated carbon, 133.6, 130.4, -22.8
- OCC=NCO + Cl = OCC=NCCl + O: reverse of the exchange of chlorine for hydroxyl, -6.9, -9.6, 1.7
- OCC=NC(Cl)Cl + Cl = OCC=NCCl + ClCl: reverse of the chlorination of a saturated carbon, 117.7, 114.6, -20.1
- C=NCCl + CCO = OCC=NCCl + C: reverse of the exchange of groups with methane, -40.2, -31.7, 5.6
- CC=NCCl + CO = OCC=NCCl + C: reverse of the exchange of groups with methane, -25.4, -16.1, 2.8
- OCCNCCl = OCC=NCCl + [H][H]: reverse of the hydrogenation of the C=N bond, 109.9, 72.5, -12.7
- CC(F)S(C)(=O)=O + CCF = CS(=O)(=O)C(F)CCF + C: reverse of the exchange of groups with methane, -6.8, 1.7, -0.3
- CS(=O)(=O)C(F)CC(F)Cl + Cl = CS(=O)(=O)C(F)CCF + ClCl: reverse of the chlorination of a saturated carbon, 124.3, 121.3, -21.3
- CCC(F)S(C)(=O)=O + CF = CS(=O)(=O)C(F)CCF + C: reverse of the exchange of groups with methane, -23.0, -17.6, 3.1
- O=S(=O)(CCl)C(F)CCF + Cl = CS(=O)(=O)C(F)CCF + ClCl: reverse of the chlorination of a saturated carbon, 89.7, 86.0, -15.1
- C=NC(Cl)C(=O)OC + Cl = C=NCC(=O)OC + ClCl: reverse of the chlorination of a saturated carbon, 121.7, 117.8, -20.6
- C=NCC(=O)OCCl + Cl = C=NCC(=O)OC + ClCl: reverse of the chlorination of a saturated carbon, 118.3, 115.6, -20.3
- C=NC + COC(C)=O = C=NCC(=O)OC + C: reverse of the exchange of groups with methane, -1.1, 8.1, -1.4
- C=NCC(=O)O + CO = C=NCC(=O)OC + O: reverse of the hydrolysis of the C(=O)-O bond, -15.9, -12.9, 2.3
- CNCC(=O)OC = C=NCC(=O)OC + [H][H]: reverse of the hydrogenation of the C=N bond, 110.8, 73.8, -12.9
- C=NCC + COC=O = C=NCC(=O)OC + C: reverse of the exchange of groups with methane, -24.4, -17.6, 3.1
- CN(CCl)C(C)(N)C#N + Cl = CN(C)C(C)(N)C#N + ClCl: reverse of the chlorination of a saturated carbon, 136.3, 133.2, -23.3
- CC + CN(C)C(N)C#N = CN(C)C(C)(N)C#N + C: reverse of the exchange of groups with methane, -20.0, -14.9, 2.6
- CN(C)C(N)(C#N)CCl + Cl = CN(C)C(C)(N)C#N + ClCl: reverse of the chlorination of a saturated carbon, 110.5, 107.4, -18.8
- C#N + CN(C)C(C)(C)N = CN(C)C(C)(N)C#N + C: reverse of the exchange of groups with methane, -32.6, -33.3, 5.8
- CN(C)C(C)(N)C(N)=O = CN(C)C(C)(N)C#N + O: reverse of the addition of water to the C≡N bond, 91.8, 41.7, -7.3
- CS(=O)C1CC(S)CO1 + O = CSC1CC(S)CO1 + OO: reverse of the oxidation of the sulfur atom with hydrogen peroxide, 214.7, 208.7, -36.6
- CSC1(Cl)CC(S)CO1 + Cl = CSC1CC(S)CO1 + ClCl: reverse of the chlorination of a saturated carbon, 129.3, 125.5, -22.0
- CSC1CC(S)(Cl)CO1 + Cl = CSC1CC(S)CO1 + ClCl: reverse of the chlorination of a saturated carbon, 118.9, 115.9, -20.3
- Nc1onc(O)c1Cl + Cl = Nc1cc(O)no1 + ClCl: reverse of the chlorination of the aromatic ring, 102.7, 101.3, -17.7
- Nc1onc(O)c1[N+](=O)[O-] + O = Nc1cc(O)no1 + O[N+](=O)[O-]: reverse of the nitration of the aromatic ring with nitric acid, 135.9, 129.9, -22.8
- CC1(C)CCCOCC1 = CC12CCOCCC1C2 + [H][H]: reverse of the opening of the three-membered ring with hydrogen, 140.1, 105.1, -18.4
- CC12CC(Cl)OCCC1C2 + Cl = CC12CCOCCC1C2 + ClCl: reverse of the chlorination of a saturated carbon, 134.9, 133.1, -23.3
- ClCC12CCOCCC1C2 + Cl = CC12CCOCCC1C2 + ClCl: reverse of the chlorination of a saturated carbon, 122.8, 121.0, -21.2
- CC1CCOCCC1C = CC12CCOCCC1C2 + [H][H]: reverse of the opening of the three-membered ring with hydrogen, 133.7, 99.7, -17.5
- Fc1oc(C(F)F)cc1Cl + Cl = Fc1ccc(C(F)F)o1 + ClCl: reverse of the chlorination of the aromatic ring, 97.7, 95.8, -16.8
- Cc1ccc(F)o1 + FCF = Fc1ccc(C(F)F)o1 + C: reverse of the exchange of groups with methane, -7.1, -0.2, 0.0
- O=[N+]([O-])c1cc(C(F)F)oc1F + O = Fc1ccc(C(F)F)o1 + O[N+](=O)[O-]: reverse of the nitration of the aromatic ring with nitric acid, 94.6, 89.1, -15.6
- Fc1ccc(C(F)(F)Cl)o1 + Cl = Fc1ccc(C(F)F)o1 + ClCl: reverse of the chlorination of a saturated carbon, 119.3, 115.4, -20.2
- O=[N+]([O-])c1cc(F)oc1C(F)F + O = Fc1ccc(C(F)F)o1 + O[N+](=O)[O-]: reverse of the nitration of the aromatic ring with nitric acid, 99.6, 93.5, -16.4
- Fc1cc(Cl)c(C(F)F)o1 + Cl = Fc1ccc(C(F)F)o1 + ClCl: reverse of the chlorination of the aromatic ring, 105.8, 103.7, -18.2
- C#CCO + CCNC(=O)O = C#CCOC(=O)NCC + O: reverse of the hydrolysis of the C(=O)-O bond, -10.4, -4.5, 0.8
- C#C + CCNC(=O)OCC = C#CCOC(=O)NCC + C: reverse of the exchange of groups with methane, -10.2, -11.2, 2.0
- C#CCOC(=O)NC(C)Cl + Cl = C#CCOC(=O)NCC + ClCl: reverse of the chlorination of a saturated carbon, 133.9, 129.6, -22.7
- C#CCOC(=O)NCCCl + Cl = C#CCOC(=O)NCC + ClCl: reverse of the chlorination of a saturated carbon, 121.1, 116.1, -20.3
- C#CCOC(=O)O + CCN = C#CCOC(=O)NCC + O: reverse of the hydrolysis of the C(=O)-N bond, -40.5, -37.0, 6.5
- C=CCOC(=O)NCC = C#CCOC(=O)NCC + [H][H]: reverse of the hydrogenation of the C#C bond to C=C, 179.0, 142.2, -24.9
- C#CC + CCNC(=O)OC = C#CCOC(=O)NCC + C: reverse of the exchange of groups with methane, -1.3, 4.2, -0.7